## Enthalpies of homolysis, computed (isolated molecules, 298.15 K, some bonds left out, from a machine-learned potential, ±0.5 kcal/mol)

### NNC1CCSCO1

| bond | radicals formed | enthalpy of homolysis (kcal/mol) |
| --- | --- | --- |
| N-N | [NH2] + [NH]C1CCSCO1 | 66.9 |
| N-H | [NH]NC1CCSCO1 + [H] | 84.5 |
| N-H | N[N]C1CCSCO1 + [H] | 81.2 |
| C-H | NN[C]1CCSCO1 + [H] | 94.0 |
| C-H | NNC1[CH]CSCO1 + [H] | 100.3 |
| C-H | NNC1C[CH]SCO1 + [H] | 93.1 |
| C-H | NNC1CCS[CH]O1 + [H] | 92.6 |

### NNC1CNCSC1

| bond | radicals formed | enthalpy of homolysis (kcal/mol) |
| --- | --- | --- |
| N-N | [NH2] + [NH]C1CNCSC1 | 64.1 |
| C-N | [NH]N + [CH]1CNCSC1 | 66.7 |
| N-H | [NH]NC1CNCSC1 + [H] | 81.2 |
| N-H | N[N]C1CNCSC1 + [H] | 78.8 |
| C-H | NN[C]1CNCSC1 + [H] | 92.9 |
| N-H | NNC1C[N]CSC1 + [H] | 94.2 |
| C-H | NNC1CN[CH]SC1 + [H] | 90.8 |
| C-H | NNC1[CH]SCNC1 + [H] | 94.3 |